**Reaction thermochemistry (calculated, gas phase, 298.15 K, machine-learned potential, ±0.02 eV)**

reaction	heat of reaction (eV)
[C-]#[N+]CC(N)=O = N#CCC(N)=O	-1.000
[C-]#[N+]CC(N)=O + water, O = ammonia, N + [C-]#[N+]CC(=O)O	0.209
[C-]#[N+]CC(N)=O + chlorine, ClCl = [C-]#[N+]C(Cl)C(N)=O + hydrogen chloride, Cl	-0.924
[C-]#[N+]CC(N)=O + methane, C = formamide, NC=O + [C-]#[N+]CC	0.274
CN(C=O)CCl + water, O = CN(C=O)CO + hydrogen chloride, Cl	0.103
CN(C=O)CCl + hydrogen peroxide, OO = CN(CCl)C(=O)O + water, O	-3.570
CN(C=O)CCl + chlorine, ClCl = O=CN(CCl)CCl + hydrogen chloride, Cl	-1.225
CN(C=O)CCl + water, O = CNCCl + formic acid, O=CO	0.196
C#CCC(C)(C)C=O + methylamine, CN = C#CCC(C)(C)C=NC + water, O	-0.224
C#CCC(C)(C)C=O + chlorine, ClCl = C#CC(Cl)C(C)(C)C=O + hydrogen chloride, Cl	-1.094
C#CCC(C)(C)C=O + hydrogen cyanide, C#N = C#CCC(C)(C)C(O)C#N	-0.624
C#CCC(C)(C)C=O + methane, C = acetylene, C#C + CCC(C)(C)C=O	0.344